Reaction energies, computed (isolated molecules, 298.15 K, ±2 kJ/mol):

| reaction | reaction enthalpy (kJ/mol) |
| --- | --- |
| CCC(O)=CC(C)=O = C=CC(O)=CC(C)=O + hydrogen ([H][H]) | 119.2 |
| C=CC(O)(Br)C(Br)C(C)=O = C=CC(O)=CC(C)=O + bromine (BrBr) | 43.2 |
| CC(=O)C=C(O)C(C)O = C=CC(O)=CC(C)=O + water (O) | 36.5 |
| C=CC(=C)O + acetone (CC(C)=O) = C=CC(O)=CC(C)=O + methane (C) | -66.6 |
| C#CC(C)CC(Cl)C(N)=O + hydrogen chloride (Cl) = C#CC(C)CCC(N)=O + chlorine (ClCl) | 120.8 |
| ethylacetylene (C#CCC) + CCCC(N)=O = C#CC(C)CCC(N)=O + methane (C) | -21.9 |
| C#CC(C)CCC(=O)O + ammonia (N) = C#CC(C)CCC(N)=O + water (O) | -3.3 |
| C=CC(C)CCC(N)=O = C#CC(C)CCC(N)=O + hydrogen ([H][H]) | 166.5 |